**Computed bonds broken and formed (isolated molecules, 298.15 K, bond dissociation enthalpies in kcal/mol, ±0.5 kcal/mol)**

CN(C)COCC#N + S (hydrogen sulfide) -> CN(C)CS + N#CCO; broken C-O in CN(C)COCC#N 84.8, S-H in S (hydrogen sulfide) 90.9; formed C-S in CN(C)CS 68.6, O-H in N#CCO 107.3; ΔH 175.7 - 175.9 = -0.2 kcal/mol

CN(C)COCC(N)=O + Cl (hydrogen chloride) -> NC(=O)COCCl + CNC (dimethylamine); broken C-N in CN(C)COCC(N)=O 81.3, Cl-H in Cl (hydrogen chloride) 103.0; formed C-Cl in NC(=O)COCCl 83.1, N-H in CNC (dimethylamine) 93.8; ΔH 184.3 - 176.9 = 7.4 kcal/mol

CN(C)COCCl + S (hydrogen sulfide) -> CN(C)CS + OCCl; broken C-O in CN(C)COCCl 82.0, S-H in S (hydrogen sulfide) 90.9; formed C-S in CN(C)CS 68.6, O-H in OCCl 105.2; ΔH 172.9 - 173.8 = -0.9 kcal/mol